Calculated bond dissociation enthalpies (isolated molecules, 298.15 K, ±0.5 kcal/mol)

CC(C)(F)CN

bond: radicals formed, bond dissociation enthalpy (kcal/mol)
C-C: [CH3] + C[C](F)CN, 91.6
C-F: C[C](C)CN + [F], 117.3
C-C: C[C](C)F + [CH2]N, 83.4
C-N: [CH2]C(C)(C)F + [NH2], 87.6
C-H: [CH2]C(C)(F)CN + [H], 103.2
C-H: CC(C)(F)[CH]N + [H], 92.2
N-H: CC(C)(F)C[NH] + [H], 99.7

NC(=O)C12CCCCC1(C(Br)Oc1cccnn1)OCC2

C-N: [NH2] + O=[C]C12CCCCC1(C(Br)Oc1cccnn1)OCC2, 99.7
C-C: N[C]=O + BrC(Oc1cccnn1)C12CCCC[C]1CCO2, 81.9
C-C: NC(=O)C12CCCC[C]1OCC2 + Br[CH]Oc1cccnn1, 82.8
C-Br: NC(=O)C12CCCCC1([CH]Oc1cccnn1)OCC2 + [Br], 68.0
C-O: NC(=O)C12CCCCC1([CH]Br)OCC2 + [O]c1cccnn1, 75.4
C-O: NC(=O)C12CCCCC1(C([O])Br)OCC2 + [c]1cccnn1, 100.3
N-H: [NH]C(=O)C12CCCCC1(C(Br)Oc1cccnn1)OCC2 + [H], 114.2
C-H: NC(=O)C12[CH]CCCC1(C(Br)Oc1cccnn1)OCC2 + [H], 97.8
C-H: NC(=O)C12C[CH]CCC1(C(Br)Oc1cccnn1)OCC2 + [H], 98.5
C-H: NC(=O)C12CC[CH]CC1(C(Br)Oc1cccnn1)OCC2 + [H], 103.0
C-H: NC(=O)C12CCC[CH]C1(C(Br)Oc1cccnn1)OCC2 + [H], 102.6
C-H: NC(=O)C12CCCCC1([C](Br)Oc1cccnn1)OCC2 + [H], 100.4
C-H: NC(=O)C12CCCCC1(C(Br)Oc1[c]ccnn1)OCC2 + [H], 111.3
C-H: NC(=O)C12CCCCC1(C(Br)Oc1c[c]cnn1)OCC2 + [H], 114.8
C-H: NC(=O)C12CCCCC1(C(Br)Oc1cc[c]nn1)OCC2 + [H], 111.5
C-H: NC(=O)C12C[CH]OC1(C(Br)Oc1cccnn1)CCCC2 + [H], 94.1
C-H: NC(=O)C12[CH]COC1(C(Br)Oc1cccnn1)CCCC2 + [H], 98.5

CC(=O)Nc1cc(CN)n[nH]1

C-C: [CH3] + NCc1cc(N[C]=O)[nH]n1, 90.8
C-N: C[C]=O + [NH]c1cc(CN)n[nH]1, 80.0
C-N: CC([NH])=O + NCc1c[c][nH]n1, 117.9
C-C: CC(=O)Nc1c[c]n[nH]1 + [CH2]N, 101.3
C-N: [CH2]c1cc(NC(C)=O)[nH]n1 + [NH2], 75.5
C-H: [CH2]C(=O)Nc1cc(CN)n[nH]1 + [H], 97.7
N-H: CC(=O)[N]c1cc(CN)n[nH]1 + [H], 90.6
C-H: CC(=O)Nc1[c]c(CN)n[nH]1 + [H], 120.6
C-H: CC(=O)Nc1cc([CH]N)n[nH]1 + [H], 81.4
N-H: CC(=O)Nc1cc(C[NH])n[nH]1 + [H], 99.9
N-H: CC(=O)NC1=CC(CN)=N[N]1 + [H], 96.1